## Conformers, computed (isolated molecules, atoms numbered as in the SMILES, hydrogens last, ±0.4 kJ/mol)

### N#C[C@](O)(CCN)c1ccc(F)cc1

conformer: shape | ΔE (kJ/mol)
1: C2-C3-O4-H15 -80°; C2-C3-C5-C6 57°; C3-C5-C6-N7 61°; C5-C6-N7-H20 78°; C2-C3-C8-C9 -142°; hydrogen bond O4-H···N7 1.87 Å | 0.0
2: C2-C3-O4-H15 -150°; C2-C3-C5-C6 180°; C3-C5-C6-N7 -65°; C5-C6-N7-H20 167°; C2-C3-C8-C9 -131°; hydrogen bond O4-H···N7 1.85 Å | 7.3
3: C2-C3-O4-H15 65°; C2-C3-C5-C6 61°; C3-C5-C6-N7 -178°; C5-C6-N7-H20 70°; C2-C3-C8-C9 -161° | 21.4
4: C2-C3-O4-H15 67°; C2-C3-C5-C6 -62°; C3-C5-C6-N7 178°; C5-C6-N7-H20 58°; C2-C3-C8-C9 15° | 22.6

### N#C[C@](O)(CCN)c1ccco1

1: C2-C3-O4-H13 -82°; C2-C3-C5-C6 58°; C3-C5-C6-N7 61°; C5-C6-N7-H18 78°; C2-C3-C8-C9 -121°; hydrogen bond O4-H···N7 1.87 Å | 0.0
2: C2-C3-O4-H13 -155°; C2-C3-C5-C6 -179°; C3-C5-C6-N7 -63°; C5-C6-N7-H18 167°; C2-C3-C8-C9 -112°; hydrogen bond O4-H···N7 1.86 Å | 3.4
3: C2-C3-O4-H13 -153°; C2-C3-C5-C6 178°; C3-C5-C6-N7 -61°; C5-C6-N7-H18 -76°; C2-C3-C8-C9 9°; hydrogen bond O4-H···N7 1.86 Å | 9.9
4: C2-C3-O4-H13 70°; C2-C3-C5-C6 59°; C3-C5-C6-N7 -180°; C5-C6-N7-H18 -71°; C2-C3-C8-C9 -8° | 20.3